## Bond strengths (computed, gas phase, 298.15 K, machine-learned potential, ±2 kJ/mol)

### COc1[nH]nc2c1CC2

bond  radicals formed             bond dissociation enthalpy (kJ/mol)
C-O   C[O] + [c]1[nH]nc2c1CC2     442
C-H   [CH2]Oc1[nH]nc2c1CC2 + [H]  412
N-H   COC1=C2CCC2=N[N]1 + [H]     399
C-H   COc1[nH]nc2c1[CH]C2 + [H]   397
C-H   COc1[nH]nc2c1C[CH]2 + [H]   396
C-O   [CH3] + [O]c1[nH]nc2c1CC2   222

### COc1[nH]ncc1SC

bond  radicals formed           bond dissociation enthalpy (kJ/mol)
C-H   COc1[nH]n[c]c1SC + [H]    490
C-O   C[O] + CSc1[c][nH]nc1     449
C-H   [CH2]Oc1[nH]ncc1SC + [H]  413
C-H   [CH2]Sc1cn[nH]c1OC + [H]  394
C-S   COc1[c]cn[nH]1 + C[S]     387
N-H   COC1=C(SC)C=N[N]1 + [H]   376
C-S   COc1[nH]ncc1[S] + [CH3]   257
C-O   [CH3] + CSc1cn[nH]c1[O]   203

### COc1c(B(O)O)cc(OC(F)(F)F)cc1S(C)(=O)=O

bond  radicals formed                                   bond dissociation enthalpy (kJ/mol)
B-O   COc1c([B]O)cc(OC(F)(F)F)cc1S(C)(=O)=O + [OH]      621
C-F   COc1c(B(O)O)cc(O[C](F)F)cc1S(C)(=O)=O + [F]       531
C-B   COc1[c]cc(OC(F)(F)F)cc1S(C)(=O)=O + O[B]O         487
C-H   COc1c(S(C)(=O)=O)[c]c(OC(F)(F)F)cc1B(O)O + [H]    487
O-H   COc1c(B([O])O)cc(OC(F)(F)F)cc1S(C)(=O)=O + [H]    477
C-H   COc1c(B(O)O)[c]c(OC(F)(F)F)cc1S(C)(=O)=O + [H]    473
C-O   COc1c(B(O)O)c[c]cc1S(C)(=O)=O + [O]C(F)(F)F       457
C-H   [CH2]S(=O)(=O)c1cc(OC(F)(F)F)cc(B(O)O)c1OC + [H]  438
C-O   C[O] + CS(=O)(=O)c1[c]c(B(O)O)cc(OC(F)(F)F)c1     427
C-H   [CH2]Oc1c(B(O)O)cc(OC(F)(F)F)cc1S(C)(=O)=O + [H]  419
C-O   COc1c(B(O)O)cc([O])cc1S(C)(=O)=O + F[C](F)F       341
C-S   COc1[c]cc(OC(F)(F)F)cc1B(O)O + C[S](=O)=O         332
C-S   COc1c(B(O)O)cc(OC(F)(F)F)cc1[S](=O)=O + [CH3]     310
C-O   [CH3] + CS(=O)(=O)c1cc(OC(F)(F)F)cc(B(O)O)c1[O]   263